Electron affinities of radicals, calculated (isolated molecules, 298.15 K, ±0.02 eV)

radical: anion, electron affinity (eV)
- [C]#CC1CC(N)CCC1[N+](=O)[O-]: [C-]#CC1CC(N)CCC1[N+](=O)[O-], 3.427
- C#CC1CC([NH])CCC1[N+](=O)[O-]: C#CC1CC([NH-])CCC1[N+](=O)[O-], 1.533